# Computed enthalpies of isomers (gas phase, 298.15 K)

## C10H17NO (±0.01 eV)

| isomer | enthalpy above the lowest of these (eV) |
| --- | --- |
| C=C[C@H](N/C=C\CCO)C(=C)C | 0.000 |
| C=C[C@H](N/C=C/CCO)C(=C)C | 0.049 |

## C8H16N4O6S2 (±0.013 eV)

| isomer | enthalpy above the lowest of these (eV) |
| --- | --- |
| C[C@H]1[C@H]([N+](=O)[O-])O[C@@]2(NO)[C@@H](CN)CS[C@@]12S(N)(=O)=O | 0.000 |
| C[C@H]1[C@H]([N+](=O)[O-])O[C@@]2(NO)[C@@H](CN)CS[C@]12S(N)(=O)=O | 0.949 |
| C[C@H]1[C@@H]([N+](=O)[O-])O[C@]2(NO)[C@H](CN)CS[C@@]12S(N)(=O)=O | 0.959 |
| C[C@H]1[C@H]([N+](=O)[O-])O[C@]2(NO)[C@@H](CN)CS[C@@]12S(N)(=O)=O | 1.018 |

## C3H3BrN2 (±0.007 eV)

| isomer | enthalpy above the lowest of these (eV) |
| --- | --- |
| N#C[C@H]1C[N@]1Br | 0.000 |
| N#C[C@H]1C[N@@]1Br | 0.040 |

## C17H20N2O3 (±0.04 eV)

| isomer | enthalpy above the lowest of these (eV) |
| --- | --- |
| CC(C)(C)c1ncc(OC(=O)c2ccc(CCO)cc2)cn1 | 0.000 |
| C[C@H]1C[C@H](CO)CO[C@H](C(=O)c2cncc3cnccc23)C1 | 0.945 |